**Calculated bonds broken and formed (gas phase, 298.15 K, bond dissociation enthalpies in kJ/mol, from a machine-learned potential, ±2 kJ/mol)**

O=C(S)C=CC(O)C(=O)O + OO (hydrogen peroxide) -> O=C(O)C(O)C=CO + O=C(O)S
Broken: C-C in O=C(S)C=CC(O)C(=O)O 398.8, O-O in OO (hydrogen peroxide) 209.5
Formed: C-O in O=C(O)C(O)C=CO 473.2, C-O in O=C(O)S 424.7
ΔH = 608.3 - 897.9 = -289.6 kJ/mol